Reaction energies, computed (isolated molecules, 298.15 K, machine-learned potential, ±3 kJ/mol):

reaction	ΔH (kJ/mol)
CC(=O)OOC(=O)CC1CCC1 + hydrogen, [H][H] ⇌ CCC(C)CC(=O)OOC(C)=O	-146.8
CC(=O)OOC(=O)CC1CCC1 + chlorine, ClCl ⇌ CC(=O)OOC(=O)C(Cl)C1CCC1 + hydrogen chloride, Cl	-110.0